A relaxed molecule: computed positions (Å); atoms in the order of the SMILES, hydrogens last

## N#Cc1ccc(C2=C[C@H]2Oc2ccccc2)cc1

Bonds of each atom but hydrogen, with their lengths:
N1: C2 1.158
C2: N1 1.158, C3 1.434
C3: C2 1.434, C4 1.396, C18 1.399
C4: C3 1.396, C5 1.386, H19 1.080
C5: C4 1.386, C6 1.397, H20 1.080
C6: C5 1.397, C7 1.444, C17 1.398
C7: C6 1.444, C8 1.308, C9 1.470
C8: C7 1.308, C9 1.483, H21 1.073
C9: C7 1.470, C8 1.483, O10 1.413, H22 1.087
O10: C9 1.413, C11 1.366
C11: O10 1.366, C12 1.392, C16 1.394
C12: C11 1.392, C13 1.395, H23 1.079
C13: C12 1.395, C14 1.387, H24 1.081
C14: C13 1.387, C15 1.394, H25 1.080
C15: C14 1.394, C16 1.386, H26 1.081
C16: C11 1.394, C15 1.386, H27 1.081
C17: C6 1.398, C18 1.383, H28 1.081
C18: C3 1.399, C17 1.383, H29 1.081

Angles: N1–C2–C3 180°, C2–C3–C4 120°, C2–C3–C18 120°, C4–C3–C18 120°, C3–C4–C5 120°, C4–C5–C6 120°, C5–C6–C7 120°, C5–C6–C17 120°, C7–C6–C17 121°, C6–C7–C8 152°, C6–C7–C9 144°, C8–C7–C9 64°, C7–C8–C9 63°, C7–C9–C8 53°, C7–C9–O10 116°, C8–C9–O10 120°, C9–O10–C11 117°, O10–C11–C12 124°, O10–C11–C16 116°, C12–C11–C16 120°, C11–C12–C13 119°, C12–C13–C14 121°, C13–C14–C15 119°, C14–C15–C16 121°, C11–C16–C15 120°, C6–C17–C18 120°, C3–C18–C17 120°

atom x y z
N1 6.853 -0.691 2.592
C2 5.723 -0.598 2.356
C3 4.323 -0.487 2.065
C4 3.799 -1.101 0.926
C5 2.445 -0.992 0.651
C6 1.607 -0.276 1.509
C7 0.197 -0.183 1.212
C8 -1.009 0.248 1.478
C9 -0.847 -0.572 0.253
O10 -0.801 0.057 -1.012
C11 -1.998 0.270 -1.634
C12 -3.233 -0.039 -1.070
C13 -4.398 0.224 -1.791
C14 -4.340 0.790 -3.056
C15 -3.097 1.095 -3.609
C16 -1.931 0.837 -2.906
C17 2.141 0.340 2.645
C18 3.491 0.237 2.925
H19 4.453 -1.655 0.269
H20 2.025 -1.455 -0.230
H21 -1.682 0.818 2.090
H22 -1.225 -1.589 0.183
H23 -3.297 -0.474 -0.085
H24 -5.354 -0.017 -1.348
H25 -5.247 0.992 -3.606
H26 -3.036 1.538 -4.593
H27 -0.960 1.068 -3.320
H28 1.490 0.898 3.304
H29 3.912 0.711 3.801